# Bond lengths and angles (calculated, isolated molecules, atoms numbered as in the SMILES, hydrogens last)

## NC(=O)[C@H]1CN[C@@H](C(F)(F)F)C[C@]1(Cl)C(F)(F)OC(F)(F)F

bond	length (Å)
N1-C2	1.355
C2=O3	1.219
C2-C4	1.523
C4-C5	1.551
C5-N6	1.450
N6-C7	1.450
C7-C8	1.516
C8-F9	1.340
C8-F10	1.330
C8-F11	1.339
C7-C12	1.537
C12-C13	1.530
C13-Cl14	1.800
C13-C15	1.541
C15-F16	1.350
C15-F17	1.337
C15-O18	1.383
O18-C19	1.369
C19-F20	1.319
C19-F21	1.323
C19-F22	1.321
C13-C4	1.540

angle	value (degrees)
N1-C2-O3	122.5
N1-C2-C4	115.2
O3-C2-C4	122.2
C2-C4-C5	108.1
C2-C4-C13	110.7
C5-C4-C13	111.4
C4-C5-N6	114.1
C5-N6-C7	110.8
N6-C7-C8	108.7
N6-C7-C12	113.2
C8-C7-C12	109.8
C7-C8-F9	110.8
C7-C8-F10	111.9
C7-C8-F11	111.6

## CC(=O)[C@H](N)C(=O)NCC(=O)O

bond	length (Å)
C1-C2	1.497
C2=O3	1.210
C2-C4	1.541
C4-N5	1.448
C4-C6	1.526
C6=O7	1.219
C6-N8	1.351
N8-C9	1.430
C9-C10	1.516
C10=O11	1.200
C10-O12	1.345

angle	value (degrees)
C1-C2-O3	122.7
C1-C2-C4	118.5
O3-C2-C4	118.7
C2-C4-N5	109.0
C2-C4-C6	109.6
N5-C4-C6	112.6
C4-C6-O7	122.2
C4-C6-N8	114.3
O7-C6-N8	123.5
C6-N8-C9	119.3
N8-C9-C10	112.0
C9-C10-O11	125.8
C9-C10-O12	110.6
O11-C10-O12	123.7

## C[C@H](CCC=O)[N+](=O)[O-]

bond	length (Å)
C1-C2	1.513
C2-C3	1.522
C3-C4	1.520
C4-C5	1.504
C5=O6	1.208
C2-N7	1.506
N7=O8	1.223
N7-O9	1.221

angle	value (degrees)
C1-C2-C3	112.7
C1-C2-N7	109.3
C3-C2-N7	107.5
C2-C3-C4	113.6
C3-C4-C5	113.7
C4-C5-O6	124.0
C2-N7-O8	117.5
C2-N7-O9	117.5
O8-N7-O9	124.9